Tautomers, computed (gas phase, 298.15 K, ±0.6 kcal/mol)

tautomer A: tautomer B, ΔH (A to B) (kcal/mol), ΔG (A to B) (kcal/mol)
FC(F)(F)c1cc2c(o1)CC(=S)C=C2: FC(F)(F)c1cc2ccc(S)cc2o1, -21.2, -21.4
CN(C)C1CCC(S(C)(=O)=O)=C1O: CN(C)C1CCC(S(C)(=O)=O)C1=O, -3.9, -3.9
CN(C)C1=C(O)C(S(C)(=O)=O)CC1: CN(C)C1CCC(S(C)(=O)=O)C1=O, -4.2, -3.7
CN(CF)C(O)=CS(C)(=O)=O: CN(CF)C(=O)CS(C)(=O)=O, -12.1, -13.2
COC(N=C(O)c1ccccc1)S(C)(=O)=O: COC(NC(=O)c1ccccc1)S(C)(=O)=O, -7.9, -8.9
C#CCC1C=C(C=C(O)O)C1: C#CCC1C=C(CC(=O)O)C1, -19.1, -19.3